Relaxed molecules: calculated positions (Å); atoms in the order of the SMILES, hydrogens last

34
C13H17NO2Si
C 1.364 2.837 1.310
Si 1.529 1.447 0.078
C 3.108 1.597 -0.895
C 0.062 1.420 -1.068
C 1.618 -0.154 1.107
C 1.566 -1.405 0.304
O 2.418 -1.705 -0.511
C 0.406 -2.393 0.522
O 0.612 -3.521 -0.275
C -0.925 -1.743 0.221
C -1.426 -1.768 -1.079
C -2.626 -1.143 -1.382
C -3.339 -0.485 -0.377
C -4.577 0.170 -0.687
N -5.574 0.703 -0.935
C -2.854 -0.470 0.931
C -1.654 -1.105 1.223
H 1.348 3.802 0.801
H 2.198 2.848 2.013
H 0.440 2.751 1.885
H 3.974 1.667 -0.236
H 3.248 0.727 -1.536
H 3.091 2.489 -1.524
H -0.875 1.260 -0.530
H -0.011 2.376 -1.591
H 0.156 0.638 -1.821
H 2.594 -0.120 1.598
H 0.846 -0.142 1.877
H 0.428 -2.665 1.584
H 1.458 -3.361 -0.724
H -0.875 -2.293 -1.846
H -3.016 -1.159 -2.389
H -3.421 0.022 1.708
H -1.292 -1.115 2.243

Bonds of each atom but hydrogen, with their lengths:
C1: Si2 1.865, H18 1.091, H19 1.091, H20 1.092
Si2: C1 1.865, C3 1.861, C4 1.862, C5 1.905
C3: Si2 1.861, H21 1.090, H22 1.090, H23 1.092
C4: Si2 1.862, H24 1.092, H25 1.092, H26 1.090
C5: Si2 1.905, C6 1.487, H27 1.093, H28 1.090
C6: C5 1.487, O7 1.217, C8 1.539
O7: C6 1.217
C8: C6 1.539, O9 1.396, C10 1.512, H29 1.096
O9: C8 1.396, H30 0.971
C10: C8 1.512, C11 1.393, C17 1.394
C11: C10 1.393, C12 1.387, H31 1.081
C12: C11 1.387, C13 1.397, H32 1.080
C13: C12 1.397, C14 1.434, C16 1.395
C14: C13 1.434, N15 1.157
N15: C14 1.157
C16: C13 1.395, C17 1.389, H33 1.080
C17: C10 1.394, C16 1.389, H34 1.082

Double bond: C6=O7
Triple bond: C14#N15
Aromatic bonds: C10:C11, C10:C17, C11:C12, C12:C13, C13:C16, C16:C17

SMILES: C[Si](C)(C)CC(=O)[C@H](O)c1ccc(C#N)cc1

17
C4H9NO2S
C -1.179 -0.081 1.764
S 0.563 -0.373 1.836
O 0.790 -1.520 2.667
O 1.206 0.873 2.143
C 1.000 -0.818 0.162
C 0.733 0.272 -0.814
C -0.193 0.153 -1.774
N -0.592 1.157 -2.645
H -1.380 0.724 1.064
H -1.463 0.206 2.773
H -1.684 -0.999 1.476
H 2.060 -1.060 0.255
H 0.456 -1.734 -0.072
H 1.289 1.193 -0.695
H -0.747 -0.771 -1.881
H 0.037 1.940 -2.712
H -0.896 0.840 -3.549

Bonds of each atom but hydrogen, with their lengths:
C1: S2 1.768, H9 1.086, H10 1.087, H11 1.087
S2: C1 1.768, O3 1.434, O4 1.435, C5 1.786
O3: S2 1.434
O4: S2 1.435
C5: S2 1.786, C6 1.487, H12 1.091, H13 1.091
C6: C5 1.487, C7 1.339, H14 1.082
C7: C6 1.339, N8 1.388, H15 1.083
N8: C7 1.388, H16 1.007, H17 1.005

Double bonds: S2=O3, S2=O4, C6=C7

SMILES: CS(=O)(=O)C/C=C/N

19
C5H10F2S2
C 2.959 -1.338 0.722
C 2.092 -0.086 0.735
C 0.656 -0.410 1.101
S -0.443 1.035 1.134
S -0.528 1.587 -0.821
C -1.881 0.558 -1.446
C -3.226 1.005 -0.940
F -4.170 0.105 -1.334
F -3.562 2.197 -1.489
H 3.985 -1.101 0.446
H 2.976 -1.814 1.702
H 2.580 -2.066 0.005
H 2.484 0.641 1.448
H 2.108 0.391 -0.246
H 0.590 -0.811 2.115
H 0.233 -1.155 0.426
H -1.866 0.647 -2.533
H -1.714 -0.481 -1.173
H -3.275 1.097 0.144

Bonds of each atom but hydrogen, with their lengths:
C1: C2 1.523, H10 1.089, H11 1.090, H12 1.090
C2: C1 1.523, C3 1.517, H13 1.091, H14 1.091
C3: C2 1.517, S4 1.816, H15 1.092, H16 1.091
S4: C3 1.816, S5 2.033
S5: S4 2.033, C6 1.811
C6: S5 1.811, C7 1.505, H17 1.091, H18 1.087
C7: C6 1.505, F8 1.362, F9 1.355, H19 1.089
F8: C7 1.362
F9: C7 1.355

SMILES: CCCSSCC(F)F

23
C10H12O
C 3.957 -2.068 3.601
C 2.957 -1.154 3.061
C 2.123 -0.406 2.606
C 1.141 0.486 2.097
C 0.515 0.316 0.915
C -0.480 1.243 0.432
C -1.163 1.154 -0.733
C -1.023 0.089 -1.706
C -1.696 -0.018 -2.866
C -2.743 0.914 -3.385
O -3.984 0.240 -3.576
H 4.754 -2.236 2.879
H 4.399 -1.664 4.510
H 3.506 -3.030 3.838
H 0.895 1.348 2.709
H 0.772 -0.548 0.317
H -0.690 2.089 1.077
H -1.876 1.939 -0.947
H -0.313 -0.695 -1.478
H -1.505 -0.879 -3.495
H -2.463 1.277 -4.373
H -2.872 1.782 -2.739
H -4.214 -0.181 -2.745

Bonds of each atom but hydrogen, with their lengths:
C1: C2 1.458, H12 1.088, H13 1.089, H14 1.089
C2: C1 1.458, C3 1.209
C3: C2 1.209, C4 1.421
C4: C3 1.421, C5 1.348, H15 1.085
C5: C4 1.348, C6 1.443, H16 1.082
C6: C5 1.443, C7 1.353, H17 1.084
C7: C6 1.353, C8 1.449, H18 1.082
C8: C7 1.449, C9 1.345, H19 1.082
C9: C8 1.345, C10 1.495, H20 1.083
C10: C9 1.495, O11 1.425, H21 1.089, H22 1.090
O11: C10 1.425, H23 0.960

Double bonds: C4=C5, C6=C7, C8=C9
Triple bond: C2#C3

SMILES: CC#C/C=C/C=C\C=C/CO

25
C6H16NOP
C 2.224 -0.034 -0.954
N 1.206 -0.913 -0.408
C 1.652 -2.293 -0.480
C 0.884 -0.562 0.968
C 0.003 0.678 1.066
P -1.657 0.363 0.400
C -1.561 0.606 -1.379
C -2.632 1.760 0.993
O -2.194 -0.953 0.809
H 2.431 -0.313 -1.985
H 3.166 -0.088 -0.383
H 1.883 1.000 -0.948
H 2.558 -2.472 0.121
H 0.861 -2.948 -0.120
H 1.874 -2.551 -1.514
H 0.333 -1.395 1.405
H 1.801 -0.417 1.563
H 0.450 1.547 0.579
H -0.130 0.935 2.121
H -0.897 -0.152 -1.788
H -1.179 1.599 -1.622
H -2.558 0.491 -1.801
H -2.719 1.694 2.075
H -3.629 1.706 0.559
H -2.172 2.710 0.722

Bonds of each atom but hydrogen, with their lengths:
C1: N2 1.452, H10 1.088, H11 1.103, H12 1.089
N2: C1 1.452, C3 1.452, C4 1.456
C3: N2 1.452, H13 1.102, H14 1.088, H15 1.089
C4: N2 1.456, C5 1.524, H16 1.090, H17 1.103
C5: C4 1.524, P6 1.816, H18 1.092, H19 1.094
P6: C5 1.816, C7 1.798, C8 1.804, O9 1.479
C7: P6 1.798, H20 1.088, H21 1.091, H22 1.089
C8: P6 1.804, H23 1.087, H24 1.089, H25 1.090
O9: P6 1.479

Double bond: P6=O9

SMILES: CN(C)CCP(C)(C)=O

20
C5H10N2O3
C -2.288 1.594 0.381
N -1.597 1.114 -0.807
C -0.513 0.474 -0.638
C 0.116 0.158 0.694
O 1.428 -0.293 0.475
C 2.006 -0.818 1.652
C 0.206 -0.003 -1.865
N 0.336 -1.496 -1.872
O -0.416 -2.136 -1.153
O 1.168 -1.971 -2.624
H -1.706 2.369 0.885
H -2.475 0.790 1.096
H -3.240 2.021 0.085
H -0.484 -0.614 1.191
H 0.113 1.048 1.335
H 1.428 -1.668 2.020
H 3.008 -1.146 1.397
H 2.062 -0.056 2.435
H -0.372 0.255 -2.747
H 1.219 0.376 -1.941

Bonds of each atom but hydrogen, with their lengths:
C1: N2 1.456, H11 1.092, H12 1.092, H13 1.085
N2: C1 1.456, C3 1.270
C3: N2 1.270, C4 1.507, C7 1.500
C4: C3 1.507, O5 1.405, H14 1.097, H15 1.097
O5: C4 1.405, C6 1.412
C6: O5 1.412, H16 1.092, H17 1.085, H18 1.094
C7: C3 1.500, N8 1.499, H19 1.086, H20 1.084
N8: C7 1.499, O9 1.222, O10 1.218
O9: N8 1.222
O10: N8 1.218

Double bonds: N2=C3, N8=O9

SMILES: C/N=C(\COC)C[N+](=O)[O-]